## Calculated isomers (gas phase, 298.15 K, ±1.4 kJ/mol)

### C13H26N6O3Si

isomer	relative enthalpy (kJ/mol)
CCC[Si](C)(C)NC(=O)[C@@H]1C[C@H](CNc2nnon2)[C@@H](NO)C1	9
CCC[Si](C)(C)NC(=O)[C@@H]1C[C@@H](CNc2nnon2)[C@H](NO)C1	11
CCC[Si](C)(C)NC(=O)[C@@H]1C[C@@H](CNc2nnon2)[C@@H](NO)C1	13
CCC[Si](C)(C)NC(=O)[C@@H]1C[C@H](CNc2nnon2)[C@H](NO)C1	0

### C19H24N2O2

isomer	relative enthalpy (kJ/mol)
C#Cc1coc(C(=O)N[C@@H]2CC[C@H](NC)C[C@@H]2C(C)C)c1C#C	0
C#Cc1coc(C(=O)N[C@@H]2CC[C@H](NC)C[C@H]2C(C)C)c1C#C	17
C#Cc1coc(C(=O)N[C@@H]2CC[C@@H](NC)C[C@H]2C(C)C)c1C#C	2
C#Cc1coc(C(=O)N[C@@H]2CC[C@@H](NC)C[C@@H]2C(C)C)c1C#C	21

### C11H17Br2N3O2S2

isomer	relative enthalpy (kJ/mol)
CC(C)c1c(Br)n[nH]c1SC[C@@]1(S(N)(=O)=O)CC[C@@H]1Br	10
CC(C)c1c(Br)n[nH]c1SC[C@@]1(S(N)(=O)=O)CC[C@H]1Br	0